Geometry, computed (gas phase, Å, at the energy minimum):

14
C6H7Cl
C 0.0189 -0.6454 1.1798
C 0.2782 0.7634 0.6840
H 0.9102 -1.0233 1.6845
C -0.5321 1.3482 -0.4332
Cl -1.0606 -3.3932 -1.9559
H 1.6266 1.8168 -0.7306
H 1.1325 0.1426 -1.2607
H -1.2620 0.7069 -0.9046
C 0.9188 1.0066 -0.6491
C -0.6496 -2.3444 -0.7645
H -0.8059 2.3896 -0.3681
C -0.3486 -1.5837 0.1203
H -0.7821 -0.6284 1.9214
H 0.5554 1.4445 1.4767

Structure: ClC#CCC1CC1